Computed geometry and vibrations (isolated molecules, Å, at the energy minimum)

**C#C/C=C/C=C\C=C, C8H8**

Vibrational wavenumbers, cm⁻¹: 86, 96, 134, 159, 204, 338, 343, 357, 476, 537, 614, 655, 664, 670, 810, 865, 927, 927, 958, 998, 1024, 1027, 1079, 1195, 1260, 1287, 1314, 1347, 1404, 1478, 1606, 1656, 1675, 2152, 3149, 3152, 3163, 3170, 3176, 3193, 3246, 3462
Zero-point energy: 335.1 kJ/mol
Entropy at 298.15 K (vibrations below 60 cm^-1 counted as 60): 381.5 J/(mol K)
Rotational constants (GHz): 7.118, 0.737, 0.668

16
C8H8
H -1.587 0.202 -3.786
H 2.282 -0.925 1.583
C 0.836 0.240 4.263
H -1.637 0.728 -0.771
C 1.345 -0.412 1.767
H 0.415 -0.628 -2.669
C 0.829 -0.519 -0.623
H 0.631 0.502 5.271
C 0.517 -0.145 0.737
C 1.059 -0.054 3.112
C -1.953 0.549 -2.829
C 0.053 -0.291 -1.705
C -1.238 0.368 -1.710
H -2.913 1.042 -2.811
H -0.413 0.368 0.943
H 1.775 -1.025 -0.771

**C#C/C=C/C=C/C=O, C7H6O**

Vibrational wavenumbers, cm⁻¹: 66, 84, 144, 192, 213, 306, 348, 378, 468, 559, 610, 633, 660, 816, 886, 962, 1007, 1020, 1027, 1133, 1184, 1220, 1314, 1317, 1331, 1419, 1629, 1675, 1742, 2155, 2924, 3140, 3164, 3180, 3186, 3461
Zero-point energy: 272.5 kJ/mol
Entropy at 298.15 K (vibrations below 60 cm^-1 counted as 60): 377.0 J/(mol K)
Rotational constants (GHz): 21.902, 0.595, 0.579

14
C7H6O
H -0.500 -1.160 -1.047
H 2.194 0.324 -1.053
C -1.955 1.625 3.212
H 0.850 -1.893 -2.795
H -2.008 -0.498 0.738
H -2.229 2.194 4.065
C -1.633 0.982 2.241
C 1.413 -0.362 -1.355
C 1.669 -1.201 -2.526
O 2.691 -1.166 -3.177
H 0.636 1.051 0.826
C -0.095 0.338 0.464
C 0.244 -0.452 -0.694
C -1.277 0.216 1.100